**Computed proton affinities (gas phase, 298.15 K, ±0.5 kcal/mol)**

N#CC=CCc1ccc(C(F)(F)F)cc1:

| ion formed | atom | proton affinity (kcal/mol) |
| --- | --- | --- |
| [NH+]#CC=CCc1ccc(C(F)(F)F)cc1 | N | 192.8 |

N#CCC=CC(F)F:

| ion formed | atom | proton affinity (kcal/mol) |
| --- | --- | --- |
| [NH+]#CCC=CC(F)F | N | 184.8 |

N#CCC=CCC#N:

| ion formed | atom | proton affinity (kcal/mol) |
| --- | --- | --- |
| N#CCC=CCC#[NH+] | N | 186.0 |

N#CCC=CCC(N)=O:

| ion formed | atom | proton affinity (kcal/mol) |
| --- | --- | --- |
| N#CCC=CCC(N)=[OH+] | O | 215.4 |
| [NH+]#CCC=CCC(N)=O | N | 194.7 |

N#CCC=CCC1CC1:

| ion formed | atom | proton affinity (kcal/mol) |
| --- | --- | --- |
| [NH+]#CCC=CCC1CC1 | N | 192.4 |

N#CCC=CCCO:

| ion formed | atom | proton affinity (kcal/mol) |
| --- | --- | --- |
| N#CCC=CCC[OH2+] | O | 200.0 |
| [NH+]#CCC=CCCO | N | 191.9 |

N#CCC=CCF:

| ion formed | atom | proton affinity (kcal/mol) |
| --- | --- | --- |
| [NH+]#CCC=CCF | N | 191.2 |

N#CCC=CCc1ccccc1:

| ion formed | atom | proton affinity (kcal/mol) |
| --- | --- | --- |
| [NH+]#CCC=CCc1ccccc1 | N | 192.5 |